Distorted molecules, calculated positions (Å) and forces (eV/Å, ±0.009). Atoms in the order of the SMILES, hydrogens last

# CN(/C=C\C1CC1)CCCO

Energy above the relaxed shape: 7.506 eV

atom x y z Fx Fy Fz
C1 -1.425 1.536 -2.077 -10.151 -15.267 3.162
N2 -0.639 0.523 -1.116 -0.028 4.966 3.224
C3 0.672 0.273 -1.519 -1.046 1.794 -8.638
C4 1.451 -0.747 -1.340 0.850 -1.319 5.145
C5 1.285 -1.366 0.082 -5.155 -1.450 -2.429
C6 2.079 -2.682 0.439 -0.086 -2.920 -4.456
C7 2.276 -1.467 1.038 3.581 3.789 7.944
C8 -0.283 1.559 0.070 1.787 -2.865 0.468
C9 -1.328 1.503 1.044 -2.441 4.259 3.024
C10 -1.731 0.276 1.624 -0.206 -6.035 0.132
O11 -2.484 -0.704 0.631 5.086 3.614 -1.012
H12 -0.825 2.172 -2.239 7.296 8.984 -3.169
H13 -1.703 0.561 -2.723 0.812 3.233 -0.524
H14 -2.513 1.636 -1.628 2.691 0.801 -0.424
H15 0.920 0.702 -2.714 -0.771 -0.392 3.270
H16 2.373 -0.739 -1.869 0.621 -0.540 -0.185
H17 0.181 -1.323 0.547 2.514 -0.226 -1.631
H18 1.579 -3.479 0.908 -0.605 -0.606 0.634
H19 2.714 -3.037 -0.426 -0.584 0.585 1.226
H20 3.157 -0.886 0.960 1.123 0.245 -0.589
H21 2.076 -1.412 2.234 -0.249 -0.032 -2.895
H22 -0.020 2.579 -0.160 0.136 0.145 -1.027
H23 0.595 1.043 0.547 -0.470 0.882 -0.361
H24 -1.178 2.144 2.040 0.713 -0.787 -2.090
H25 -2.284 1.979 0.771 0.298 0.048 -0.760
H26 -0.865 -0.373 2.051 -1.260 1.226 -0.524
H27 -2.403 0.513 2.395 -0.972 -0.259 1.080
H28 -1.622 -0.379 -0.128 -3.484 -1.872 1.401

# O=C(/C=C/c1cccs1)OCc1ccco1

Energy above the relaxed shape: 0.405 eV

atom x y z Fx Fy Fz
O1 -1.493 0.048 -1.085 0.365 0.133 0.805
C2 -0.624 -0.626 -0.560 -0.969 -0.379 -2.514
C3 -0.301 -0.747 0.820 0.337 0.860 3.136
C4 -0.935 0.041 1.751 -0.334 -0.591 -2.680
C5 -0.734 0.055 3.134 0.695 0.117 1.943
C6 -1.399 0.815 4.075 -1.350 0.890 -0.681
C7 -0.985 0.636 5.408 0.055 -0.142 0.346
C8 0.025 -0.280 5.483 0.756 -0.197 0.210
S9 0.504 -0.864 3.937 -0.297 -0.052 0.178
O10 0.115 -1.479 -1.307 0.793 -0.555 0.935
C11 -0.097 -1.493 -2.701 -2.103 3.275 -0.179
C12 0.609 -0.338 -3.367 0.432 -2.264 0.747
C13 0.316 0.923 -3.655 -1.036 1.271 -0.114
C14 1.479 1.492 -4.261 -0.729 0.863 -0.216
C15 2.381 0.506 -4.310 0.983 -0.418 0.291
O16 1.904 -0.622 -3.716 -0.021 0.120 -0.533
H17 0.504 -1.391 1.199 -0.367 0.084 -0.741
H18 -1.726 0.681 1.358 0.144 0.007 0.160
H19 -2.225 1.503 3.796 0.709 -0.596 0.140
H20 -1.412 1.141 6.276 0.151 -0.191 -0.415
H21 0.589 -0.610 6.358 -0.339 0.145 -0.342
H22 0.232 -2.391 -3.079 0.951 -1.980 -0.573
H23 -1.192 -1.394 -2.900 0.818 -0.088 0.133
H24 -0.646 1.382 -3.458 0.293 0.006 -0.060
H25 1.570 2.508 -4.619 0.131 -0.261 -0.005
H26 3.397 0.465 -4.665 -0.070 -0.059 0.026

# CP(C)/C=C/C(=O)OCC=O

Energy above the relaxed shape: 11.285 eV

atom x y z Fx Fy Fz
C1 -1.071 -3.265 0.638 0.313 22.085 4.904
P2 -1.020 -2.149 -1.030 3.805 -1.102 -1.057
C3 0.783 -2.736 -1.626 -1.563 4.350 5.635
C4 -0.459 -0.462 -0.616 -11.562 -7.226 5.369
C5 0.352 0.407 -0.892 7.903 -13.613 -9.386
C6 0.403 1.478 -0.360 12.420 18.162 -0.199
O7 1.476 2.341 -0.711 -3.451 -3.875 1.955
O8 -0.517 2.049 0.147 -8.627 0.949 4.280
C9 -0.496 3.276 0.693 2.186 6.317 -0.015
C10 0.616 3.402 1.830 -4.103 4.493 -0.026
O11 0.954 2.516 2.482 2.115 -4.269 1.805
H12 -2.092 -2.679 0.829 2.163 -1.717 1.122
H13 -1.209 -4.010 0.318 -3.169 -18.637 -7.399
H14 -0.184 -2.993 1.151 0.216 -0.151 0.948
H15 1.120 -2.365 -2.473 1.218 1.953 -4.087
H16 0.783 -3.692 -1.658 -0.334 -6.636 -0.584
H17 1.568 -2.540 -0.822 -1.130 0.285 -0.738
H18 -1.441 -0.232 0.165 2.522 0.348 -1.778
H19 1.318 -0.319 -1.407 -2.128 3.414 0.970
H20 0.029 4.063 -0.060 -1.585 -1.748 1.044
H21 -1.559 3.837 1.038 2.720 -2.407 -0.872
H22 0.726 4.460 2.358 0.069 -0.972 -1.891

# C=C(C)C(=O)CC(=O)c1ccncc1

Energy above the relaxed shape: 4.915 eV

atom x y z Fx Fy Fz
C1 -1.424 -0.184 -2.596 7.430 -0.115 2.586
C2 -1.073 -1.276 -1.871 0.173 1.982 0.937
C3 -2.046 -2.318 -1.545 -1.180 -0.118 -10.069
C4 0.230 -1.291 -1.043 -3.986 -1.283 -2.836
O5 0.406 -2.186 -0.272 0.333 -1.166 1.518
C6 1.165 -0.292 -1.348 4.800 3.218 7.048
C7 0.889 1.139 -0.463 -3.395 0.338 -5.892
O8 0.398 2.095 -1.119 1.908 -1.784 1.379
C9 0.796 1.122 0.927 0.197 2.422 4.743
C10 1.108 0.106 1.760 1.543 -4.215 -4.618
C11 1.093 0.226 3.089 -0.045 0.877 2.885
N12 0.795 1.380 3.618 -0.387 -0.441 2.963
C13 0.354 2.447 2.880 0.490 -1.302 13.879
C14 0.416 2.341 1.707 -0.155 -0.460 -18.016
H15 -0.618 0.606 -2.773 -1.517 -0.976 0.260
H16 -2.251 -0.117 -3.088 -5.037 0.420 -2.720
H17 -2.260 -2.417 -0.636 -1.840 -0.579 7.453
H18 -1.669 -3.278 -1.922 -0.138 0.040 0.223
H19 -3.070 -2.105 -2.256 2.629 -0.623 2.231
H20 2.093 -0.598 -0.626 -1.356 0.318 -2.504
H21 1.427 -0.012 -2.293 0.407 0.490 -2.374
H22 1.463 -0.884 1.305 -0.688 1.423 0.784
H23 1.369 -0.621 3.736 -0.104 0.637 -0.185
H24 0.015 3.236 3.501 -0.153 0.893 -0.005
H25 0.112 3.137 1.019 0.069 0.001 0.329

# C/C(O)=C\B(O)O

Energy above the relaxed shape: 0.486 eV

atom x y z Fx Fy Fz
C1 -0.748 -1.584 -0.623 1.352 1.207 0.705
C2 -1.105 -0.134 -0.384 -1.358 -1.857 -0.958
O3 -2.414 0.066 -0.764 0.982 -1.985 -0.163
C4 -0.357 0.838 0.098 1.769 -0.638 0.216
B5 1.128 0.721 0.510 0.910 1.579 1.202
O6 1.666 1.932 1.039 1.018 -1.113 -0.222
O7 1.920 -0.400 0.493 -6.076 -0.685 -2.492
H8 -0.856 -1.813 -1.662 -0.140 -0.134 -0.662
H9 -1.409 -2.207 -0.057 -0.334 -0.390 0.324
H10 0.307 -1.741 -0.322 -0.779 -0.108 -0.180
H11 -2.610 0.949 -0.580 -0.674 2.134 0.351
H12 -0.812 1.780 0.165 -0.423 1.326 0.205
H13 2.628 1.890 1.296 -1.747 -0.032 -0.488
H14 2.728 -0.313 0.809 5.500 0.696 2.165

# C[S@](=O)CC(=O)Cc1ccccc1

Energy above the relaxed shape: 4.413 eV

atom x y z Fx Fy Fz
C1 -2.470 1.878 2.339 3.615 3.488 -6.747
S2 -0.653 2.098 1.720 -3.428 1.255 -1.881
O3 -0.885 2.666 0.248 0.823 -1.745 3.273
C4 -0.387 0.321 1.773 3.364 0.588 -5.582
C5 -1.297 -0.567 0.795 3.285 4.651 0.555
O6 -2.169 -1.175 1.230 -4.076 -3.438 2.633
C7 -1.120 -0.383 -0.630 -1.112 2.008 -2.807
C8 0.272 -0.629 -0.983 4.370 2.763 -3.888
C9 1.193 0.524 -1.484 1.036 -8.627 2.220
C10 2.554 0.157 -1.702 -2.359 1.105 -1.084
C11 3.088 -1.096 -1.842 -3.091 -2.295 2.643
C12 2.254 -2.148 -1.364 -1.481 -0.410 -2.866
C13 0.829 -1.885 -1.231 -0.638 -2.338 3.127
H14 -2.916 1.429 1.521 -0.880 -1.146 -1.441
H15 -2.551 1.425 3.146 -0.433 -4.365 7.333
H16 -2.811 2.831 2.390 -1.068 2.879 0.316
H17 0.751 0.453 1.268 -2.586 -1.360 1.589
H18 -0.402 -0.009 2.748 0.128 -0.638 2.100
H19 -1.464 0.756 -0.997 0.888 -2.901 1.310
H20 -1.750 -1.137 -1.138 0.020 0.487 0.241
H21 0.925 1.457 -1.354 -1.427 4.594 0.281
H22 3.116 0.919 -2.100 1.496 1.981 -0.498
H23 4.045 -1.351 -2.143 1.758 0.128 -0.527
H24 2.503 -3.222 -1.614 -0.005 1.316 0.793
H25 0.118 -2.809 -0.893 1.803 2.021 -1.096

# CC(=O)C[C@H]1C[C@H]1/C=C\C(C)C

Energy above the relaxed shape: 0.554 eV

atom x y z Fx Fy Fz
C1 2.447 1.997 -0.110 -0.856 1.956 -0.981
C2 1.877 0.840 -0.830 1.230 -2.115 2.505
O3 1.094 0.915 -1.705 -1.839 0.608 -2.348
C4 2.319 -0.565 -0.310 -0.497 0.982 -0.253
C5 1.373 -1.649 -0.765 0.956 0.029 1.330
C6 1.189 -2.872 0.142 0.104 0.613 -0.791
C7 0.121 -1.845 0.009 -2.422 0.308 -0.199
C8 -0.249 -0.936 1.176 3.776 -3.785 0.303
C9 -1.083 0.028 1.176 -2.661 3.505 -0.033
C10 -1.876 0.518 -0.001 -0.507 -2.382 -1.363
C11 -3.355 0.013 0.101 0.746 1.184 -0.663
C12 -1.838 1.979 -0.165 0.333 1.609 0.210
H13 2.253 2.916 -0.717 0.044 -0.662 0.593
H14 3.490 1.911 -0.008 1.355 -0.261 0.316
H15 2.003 2.127 0.871 -0.109 -0.168 0.126
H16 3.309 -0.694 -0.730 0.389 -0.276 0.108
H17 2.396 -0.504 0.786 0.093 -0.157 -0.320
H18 1.357 -1.822 -1.813 -0.166 -0.088 -0.607
H19 1.080 -3.809 -0.371 -0.121 -0.258 0.155
H20 1.710 -2.869 1.071 0.431 -0.146 0.404
H21 -0.760 -2.156 -0.605 0.817 0.339 0.584
H22 0.326 -1.149 2.107 -0.546 0.105 -0.638
H23 -1.245 0.611 2.093 0.087 -0.287 -0.205
H24 -1.444 0.056 -0.940 -0.328 0.394 0.968
H25 -3.936 0.348 -0.773 0.258 -0.032 0.280
H26 -3.384 -1.054 0.117 -0.090 -0.725 0.276
H27 -3.805 0.450 0.983 -0.226 -0.153 0.275
H28 -0.834 2.372 -0.335 0.056 -0.138 0.182
H29 -2.416 2.323 -1.005 -0.358 -0.097 -0.480
H30 -2.265 2.481 0.699 0.052 0.099 0.265